# Computed reaction thermochemistry (isolated molecules, 298.15 K, ±0.03 eV)

{"reaction": "CC(=N)c1cccs1 + O[N+](=O)[O-] ⇌ CC(=N)c1cc([N+](=O)[O-])cs1 + O", "type": "nitration of the aromatic ring with nitric acid", "delta_h_ev": -1.270, "gibbs_energy_of_reaction_ev": -1.216}
{"reaction": "CC(=N)c1cccs1 + [H][H] ⇌ CC(N)c1cccs1", "type": "hydrogenation of the C=N bond", "delta_h_ev": -0.762, "gibbs_energy_of_reaction_ev": -0.386}
{"reaction": "CC(=N)c1cccs1 + ClCl ⇌ N=C(CCl)c1cccs1 + Cl", "type": "chlorination of a saturated carbon", "delta_h_ev": -1.140, "gibbs_energy_of_reaction_ev": -1.115}
{"reaction": "CC(=N)c1cccs1 + ClCl ⇌ CC(=N)c1cc(Cl)cs1 + Cl", "type": "chlorination of the aromatic ring", "delta_h_ev": -1.200, "gibbs_energy_of_reaction_ev": -1.184}